# Conformers of CCN1C[C@H]2C[C@@H](C(N)=O)C[C@H]2C1, computed (gas phase, atoms numbered as in the SMILES, hydrogens last, from a machine-learned potential, ±0.1 kcal/mol)

conformer  shape                                                                                relative energy (kcal/mol)
1          C1-C2-N3-C4 -67°; C6-C7-C8-N9 34°; C7-C8-N9-H25 13°; hydrogen bond N9-H···N3 1.96 Å  0.00
2          C1-C2-N3-C4 -67°; C6-C7-C8-N9 -124°; C7-C8-N9-H25 178°                               0.34
3          C1-C2-N3-C4 -68°; C6-C7-C8-N9 59°; C7-C8-N9-H25 0°                                   0.94